Reaction thermochemistry (calculated, isolated molecules, 298.15 K, from a machine-learned potential, ±0.6 kcal/mol)

reaction,ΔH (kcal/mol)
Cc1cc(N(C)C)n[nH]1 + ClCl ⇌ CN(C)c1cc(CCl)[nH]n1 + Cl,-26.3